Relaxed molecules: computed positions (Å); atoms in no particular order

| atom | x (Å) | y (Å) | z (Å) |
| --- | --- | --- | --- |
| C1 | -1.994 | -0.250 | 0.000 |
| H2 | 4.691 | 1.140 | 0.043 |
| H3 | 0.374 | 1.290 | -0.129 |
| Cl4 | 4.410 | 0.771 | 2.337 |
| H5 | -2.371 | -2.267 | -0.731 |
| C6 | 0.472 | 0.265 | 0.198 |
| H7 | -0.355 | -1.577 | 0.653 |
| O8 | 2.736 | 0.793 | 0.307 |
| H9 | -2.562 | -0.427 | 0.920 |
| C10 | -0.566 | -0.567 | 0.314 |
| C11 | -2.223 | 1.187 | -0.441 |
| H12 | -1.890 | 1.898 | 0.314 |
| H13 | -1.975 | -1.097 | -1.991 |
| H14 | -1.688 | 1.395 | -1.369 |
| C15 | 4.063 | 0.473 | 0.618 |
| O16 | 2.140 | -1.299 | 0.913 |
| H17 | -3.570 | -1.075 | -1.236 |
| H18 | -3.282 | 1.358 | -0.622 |
| C19 | 1.828 | -0.206 | 0.524 |
| C20 | -2.509 | -1.236 | -1.051 |
| H21 | 4.269 | -0.573 | 0.427 |

Bonds of each atom but hydrogen, with their lengths:
C1: H9 1.096, C10 1.496, C11 1.520, C20 1.530
Cl4: C15 1.779
C6: H3 1.080, C10 1.335, C19 1.472
O8: C15 1.400, C19 1.367
C10: C1 1.496, C6 1.335, H7 1.086
C11: C1 1.520, H12 1.089, H14 1.091, H18 1.088
C15: H2 1.082, Cl4 1.779, O8 1.400, H21 1.083
O16: C19 1.201
C19: C6 1.472, O8 1.367, O16 1.201
C20: C1 1.530, H5 1.088, H13 1.090, H17 1.089

Double bonds: C6=C10, O16=C19

SMILES: CC(C)/C=C/C(=O)OCCl

Atoms in the order of the SMILES: C11, C1, C20, C10, C6, C19, O16, O8, C15, Cl4

---

| atom | x (Å) | y (Å) | z (Å) |
| --- | --- | --- | --- |
| C1 | -0.434 | 0.418 | -1.476 |
| H2 | 1.225 | 2.624 | 1.774 |
| C3 | 0.895 | 0.657 | -0.840 |
| H4 | 1.595 | -1.144 | 1.738 |
| C5 | -1.510 | -0.383 | -3.161 |
| H6 | -1.327 | -1.662 | -1.284 |
| H7 | -0.654 | -2.171 | 2.045 |
| H8 | -1.230 | 0.787 | -0.828 |
| C9 | -0.503 | -1.107 | 2.227 |
| H10 | 0.260 | 0.854 | -3.496 |
| H11 | -1.434 | -0.878 | -4.125 |
| C12 | 0.955 | -0.809 | 2.556 |
| H13 | 1.774 | 0.403 | -1.428 |
| C14 | -0.672 | 0.893 | -2.930 |
| H15 | 1.248 | -1.380 | 3.439 |
| C16 | 1.156 | 1.554 | 1.606 |
| H17 | 2.205 | 0.789 | 3.282 |
| H18 | -1.141 | 1.862 | -3.079 |
| H19 | 0.499 | 1.038 | 3.561 |
| H20 | -0.826 | -0.567 | 1.339 |
| C21 | -0.773 | -1.015 | -1.960 |
| H22 | 0.134 | -1.528 | -2.285 |
| C23 | 1.219 | 0.667 | 2.825 |
| H24 | -1.151 | -0.813 | 3.054 |
| H25 | -2.561 | -0.211 | -2.929 |
| C26 | 1.053 | 1.123 | 0.374 |

Bonds of each atom but hydrogen, with their lengths:
C1: C3 1.493, H8 1.091, C14 1.548, C21 1.550
C3: C1 1.493, H13 1.088, C26 1.310
C5: H11 1.086, C14 1.544, C21 1.544, H25 1.090
C9: H7 1.090, C12 1.524, H20 1.088, H24 1.091
C12: H4 1.091, C9 1.524, H15 1.092, C23 1.523
C14: C1 1.548, C5 1.544, H10 1.091, H18 1.087
C16: H2 1.085, C23 1.509, C26 1.309
C21: C1 1.550, C5 1.544, H6 1.087, H22 1.092
C23: C12 1.523, C16 1.509, H17 1.094, H19 1.094
C26: C3 1.310, C16 1.309

Double bonds: C3=C26, C16=C26

SMILES: CCCC=C=CC1CCC1

Atoms in the order of the SMILES: C9, C12, C23, C16, C26, C3, C1, C21, C5, C14

---

| atom | x (Å) | y (Å) | z (Å) |
| --- | --- | --- | --- |
| C1 | -0.295 | 2.672 | 0.405 |
| H2 | -1.345 | 0.728 | -1.145 |
| O3 | -1.106 | 1.535 | 0.781 |
| S4 | 0.598 | -0.937 | 1.505 |
| C5 | -0.606 | 0.768 | -0.340 |
| H6 | 0.584 | 2.192 | -1.609 |
| H7 | 0.245 | 3.077 | 1.257 |
| H8 | 0.170 | -3.895 | -0.498 |
| C9 | -0.219 | -0.616 | 0.027 |
| C10 | 0.192 | -2.901 | -0.083 |
| H11 | 1.461 | 1.502 | -0.220 |
| H12 | 1.223 | -3.270 | 1.824 |
| H13 | -0.905 | 3.453 | -0.054 |
| C14 | 0.753 | -2.599 | 1.125 |
| H15 | -0.867 | -1.773 | -1.671 |
| C16 | -0.371 | -1.756 | -0.712 |
| C17 | 0.491 | 1.820 | -0.593 |

Bonds of each atom but hydrogen, with their lengths:
C1: O3 1.446, H7 1.087, H13 1.092, C17 1.530
O3: C1 1.446, C5 1.447
S4: C9 1.719, C14 1.712
C5: H2 1.094, O3 1.447, C9 1.483, C17 1.541
C9: S4 1.719, C5 1.483, C16 1.367
C10: H8 1.077, C14 1.366, C16 1.423
C14: S4 1.712, C10 1.366, H12 1.077
C16: C9 1.367, C10 1.423, H15 1.080
C17: C1 1.530, C5 1.541, H6 1.086, H11 1.087

Aromatic bonds: S4:C9, S4:C14, C9:C16, C10:C14, C10:C16

SMILES: c1csc([C@@H]2CCO2)c1

Atoms in the order of the SMILES: C10, C14, S4, C9, C5, C17, C1, O3, C16

---

| atom | x (Å) | y (Å) | z (Å) |
| --- | --- | --- | --- |
| H1 | -0.902 | 1.300 | -1.448 |
| N2 | 0.573 | -0.737 | -2.042 |
| H3 | 1.228 | 0.112 | 1.768 |
| C4 | -0.898 | 0.555 | -0.662 |
| O5 | 1.285 | -1.721 | -2.122 |
| O6 | -0.828 | 0.251 | 1.729 |
| O7 | 0.106 | -0.110 | -2.976 |
| H8 | -0.367 | -1.987 | 0.209 |
| N9 | 0.317 | -0.246 | -0.758 |
| C10 | 0.436 | -1.248 | 0.299 |
| H11 | 0.310 | -1.251 | 2.439 |
| H12 | 1.253 | 1.969 | 0.085 |
| H13 | 1.393 | -1.752 | 0.205 |
| S14 | 0.314 | 2.556 | 0.838 |
| H15 | -1.782 | -0.086 | -0.758 |
| H16 | -1.875 | 1.707 | 0.855 |
| C17 | -0.916 | 1.216 | 0.709 |
| C18 | 0.351 | -0.527 | 1.629 |

Bonds of each atom but hydrogen, with their lengths:
N2: O5 1.217, O7 1.218, N9 1.398
C4: H1 1.083, N9 1.458, H15 1.096, C17 1.522
O5: N2 1.217
O6: C17 1.407, C18 1.416
O7: N2 1.218
N9: N2 1.398, C4 1.458, C10 1.461
C10: H8 1.095, N9 1.461, H13 1.086, C18 1.515
S14: H12 1.339, C17 1.823
C17: C4 1.522, O6 1.407, S14 1.823, H16 1.087
C18: H3 1.094, O6 1.416, C10 1.515, H11 1.087

Double bond: N2=O5

SMILES: O=[N+]([O-])N1CCO[C@@H](S)C1

Atoms in the order of the SMILES: O5, N2, O7, N9, C10, C18, O6, C17, S14, C4

---

| atom | x (Å) | y (Å) | z (Å) |
| --- | --- | --- | --- |
| H1 | 1.098 | 1.716 | 1.756 |
| C2 | -1.589 | 1.722 | 1.415 |
| H3 | 0.409 | 0.254 | -2.826 |
| H4 | 0.490 | -2.148 | -2.351 |
| H5 | -1.612 | 1.070 | 2.287 |
| C6 | -0.174 | -0.142 | -1.993 |
| N7 | -1.241 | -2.290 | -1.222 |
| H8 | -0.751 | -2.238 | -0.339 |
| H9 | 2.264 | -1.024 | 1.091 |
| C10 | 0.147 | 0.545 | 0.239 |
| H11 | -2.600 | 2.037 | 1.180 |
| H12 | -2.122 | -1.809 | -1.089 |
| N13 | 0.632 | -0.006 | -0.792 |
| C14 | 0.974 | 0.666 | 1.486 |
| H15 | 0.464 | 0.185 | 2.323 |
| C16 | -0.458 | -1.619 | -2.251 |
| H17 | -0.983 | 2.600 | 1.630 |
| O18 | -1.124 | 1.037 | 0.259 |
| H19 | 2.904 | 0.524 | 0.523 |
| H20 | -0.985 | -1.713 | -3.202 |
| H21 | -1.115 | 0.410 | -1.939 |
| F22 | 3.034 | 0.186 | 2.506 |
| C23 | 2.337 | 0.037 | 1.311 |

Bonds of each atom but hydrogen, with their lengths:
C2: H5 1.089, H11 1.085, H17 1.088, O18 1.422
C6: H3 1.091, N13 1.453, C16 1.526, H21 1.092
N7: H8 1.011, H12 1.013, C16 1.457
C10: N13 1.266, C14 1.501, O18 1.363
N13: C6 1.453, C10 1.266
C14: H1 1.091, C10 1.501, H15 1.092, C23 1.511
C16: H4 1.090, C6 1.526, N7 1.457, H20 1.091
O18: C2 1.422, C10 1.363
F22: C23 1.391
C23: H9 1.086, C14 1.511, H19 1.086, F22 1.391

Double bond: C10=N13

SMILES: CO/C(CCF)=N\CCN

Atoms in the order of the SMILES: C2, O18, C10, C14, C23, F22, N13, C6, C16, N7

---

| atom | x (Å) | y (Å) | z (Å) |
| --- | --- | --- | --- |
| H1 | -0.547 | -0.466 | 1.651 |
| C2 | 1.505 | -0.358 | 1.259 |
| O3 | -2.549 | 1.522 | -1.190 |
| H4 | -0.395 | 0.870 | -2.029 |
| H5 | 0.473 | 1.398 | -0.549 |
| C6 | 0.179 | -0.905 | 0.965 |
| H7 | 0.180 | -1.981 | 1.138 |
| O8 | -1.607 | 1.745 | 0.755 |
| C9 | 2.590 | 0.119 | 1.472 |
| N10 | -1.607 | 1.420 | -0.423 |
| H11 | 3.549 | 0.526 | 1.675 |
| C12 | -0.340 | 0.796 | -0.948 |
| C13 | -0.495 | -1.599 | -1.293 |
| O14 | -0.707 | -2.477 | -2.020 |
| C15 | -0.233 | -0.610 | -0.462 |

Bonds of each atom but hydrogen, with their lengths:
C2: C6 1.464, C9 1.204
O3: N10 1.219
C6: H1 1.091, C2 1.464, H7 1.090, C15 1.514
O8: N10 1.222
C9: C2 1.204, H11 1.061
N10: O3 1.219, O8 1.222, C12 1.507
C12: H4 1.085, H5 1.087, N10 1.507, C15 1.491
C13: O14 1.159, C15 1.318
O14: C13 1.159
C15: C6 1.514, C12 1.491, C13 1.318

Double bonds: O3=N10, C13=O14, C13=C15
Triple bond: C2#C9

SMILES: C#CCC(=C=O)C[N+](=O)[O-]

Atoms in the order of the SMILES: C9, C2, C6, C15, C13, O14, C12, N10, O3, O8